One bond to hydrogen stretched or pressed: computed positions (Å) and forces (eV/Å, ±0.009); atoms in the order of the SMILES, hydrogens last

| molecule | bond | relaxed length (Å) | length (Å) | force on H, away from its neighbour (eV/Å) | energy above the relaxed shape (eV) |
| --- | --- | --- | --- | --- | --- |
| C=C[C@@H](N/C=C/OC(F)(F)F)[S@@](C)=O | C13–H23 | 1.088 | 1.196 | -2.663 | 0.160 |
| C=CC/C(=N\CC#CC)OC | C9–H19 | 1.088 | 1.306 | -3.947 | 0.529 |
| C=C(/C=C\NC(C)=O)CF | C9–H19 | 1.086 | 1.000 | 3.735 | 0.148 |

C=C[C@@H](N/C=C/OC(F)(F)F)[S@@](C)=O

atom x y z Fx Fy Fz
C1 -0.020 1.633 1.627 -0.007 -0.020 0.015
C2 -0.434 0.384 1.421 -0.003 0.015 0.003
C3 -1.054 -0.077 0.143 0.013 0.016 0.017
N4 -0.631 -1.391 -0.261 0.022 -0.007 0.000
C5 0.627 -1.533 -0.828 -0.043 -0.029 0.000
C6 1.601 -0.623 -0.828 0.063 0.030 -0.013
O7 2.793 -0.945 -1.491 -0.030 -0.004 -0.003
C8 3.899 -0.868 -0.732 -0.026 0.007 0.022
F9 4.939 -1.145 -1.494 0.019 -0.008 -0.009
F10 3.881 -1.726 0.289 0.006 -0.001 -0.003
F11 4.072 0.351 -0.208 0.006 0.007 0.006
S12 -2.875 -0.283 0.418 0.009 0.043 -0.144
C13 -3.302 1.427 0.092 0.605 0.481 -2.298
O14 -3.351 -1.081 -0.742 0.007 -0.001 0.056
H15 -0.075 2.379 0.845 0.002 0.010 -0.008
H16 0.395 1.938 2.576 0.000 -0.003 -0.004
H17 -0.362 -0.365 2.201 0.004 -0.005 0.001
H18 -0.923 0.672 -0.652 -0.016 -0.012 0.005
H19 -1.362 -1.861 -0.785 -0.011 -0.002 -0.005
H20 0.809 -2.491 -1.296 0.004 -0.005 0.001
H21 1.563 0.361 -0.392 -0.004 -0.001 0.000
H22 -4.375 1.517 0.237 0.001 0.015 -0.088
H23 -3.013 1.682 -1.040 -0.657 -0.558 2.520
H24 -2.776 2.067 0.797 0.038 0.033 -0.067

C=CC/C(=N\CC#CC)OC

atom x y z Fx Fy Fz
C1 0.031 2.839 1.332 0.010 -0.009 -0.011
C2 0.810 1.818 1.682 -0.008 -0.013 -0.010
C3 1.139 0.629 0.819 0.015 0.000 0.026
C4 0.566 0.724 -0.566 -0.005 0.012 -0.011
N5 -0.590 0.391 -0.968 0.013 0.000 -0.004
C6 -1.502 -0.177 0.023 -0.025 0.010 -0.004
C7 -1.260 -1.605 0.249 0.001 0.021 0.001
C8 -1.045 -2.777 0.434 -0.074 -0.218 0.130
C9 -0.798 -4.201 0.644 -2.154 -1.137 2.266
O10 1.459 1.264 -1.417 -0.010 -0.004 -0.028
C11 1.000 1.443 -2.756 0.017 -0.027 0.022
H12 -0.153 3.655 2.015 -0.005 0.007 0.011
H13 -0.439 2.887 0.357 0.004 0.000 0.003
H14 1.259 1.809 2.668 0.002 -0.003 0.000
H15 2.222 0.536 0.734 -0.015 0.002 0.002
H16 0.777 -0.283 1.299 0.007 0.012 -0.004
H17 -2.515 -0.049 -0.357 0.005 0.000 -0.001
H18 -1.451 0.356 0.976 0.001 -0.005 0.002
H19 -1.625 -4.687 1.530 2.508 1.453 -2.679
H20 0.217 -4.372 0.999 -0.131 -0.056 0.153
H21 -0.929 -4.755 -0.284 -0.148 -0.068 0.137
H22 1.836 1.878 -3.292 0.003 0.003 0.002
H23 0.139 2.107 -2.778 -0.017 0.015 -0.001
H24 0.713 0.488 -3.192 0.004 0.004 0.003

C=C(/C=C\NC(C)=O)CF

atom x y z Fx Fy Fz
C1 -2.276 -2.508 0.102 0.027 0.015 -0.007
C2 -1.335 -1.564 -0.066 -0.023 0.102 -0.018
C3 -1.711 -0.165 -0.259 -0.023 -0.028 0.007
C4 -0.943 0.939 -0.275 -0.042 0.008 -0.004
N5 0.416 1.023 -0.014 0.032 0.009 0.002
C6 1.100 2.208 -0.158 -0.015 0.032 -0.005
C7 2.517 2.177 0.356 -0.018 0.016 -0.014
O8 0.592 3.199 -0.641 0.021 -0.023 0.016
C9 0.092 -2.001 -0.157 -0.259 3.522 -0.032
F10 0.832 -1.565 0.959 0.044 0.056 0.073
H11 -2.012 -3.549 0.215 0.001 -0.012 0.001
H12 -3.326 -2.252 0.122 0.004 -0.008 0.002
H13 -2.767 0.006 -0.417 0.008 0.008 0.001
H14 -1.384 1.901 -0.496 0.015 -0.012 -0.002
H15 0.875 0.258 0.453 -0.004 -0.010 0.004
H16 2.945 1.178 0.326 0.012 -0.015 0.003
H17 2.519 2.524 1.389 0.001 0.002 -0.002
H18 3.119 2.859 -0.236 -0.002 -0.004 0.002
H19 0.158 -2.999 -0.169 0.239 -3.727 -0.023
H20 0.585 -1.585 -1.035 -0.019 0.069 -0.003